Effects of one substituent (calculated, isolated molecules, 298.15 K, ±0.6 kcal/mol)

Bond dissociation enthalpy:

substituent	molecule	product	bond dissociation enthalpy (kcal/mol)
methylsulfonyl	CSc1cccc(C(=O)OCS(C)(=O)=O)c1	CSc1cccc(C(=O)O[CH]S(C)(=O)=O)c1 + [H]	98.8
ethyl	CCCOC(=O)c1cccc(SC)c1	CC[CH]OC(=O)c1cccc(SC)c1 + [H]	98.0
hydroxymethyl	CSc1cccc(C(=O)OCCO)c1	CSc1cccc(C(=O)O[CH]CO)c1 + [H]	98.8
aminomethyl	CSc1cccc(C(=O)OCCN)c1	CSc1cccc(C(=O)O[CH]CN)c1 + [H]	98.0
acetyl	CSc1cccc(C(=O)OCC(C)=O)c1	CSc1cccc(C(=O)O[CH]C(C)=O)c1 + [H]	89.6
methoxy	COCOC(=O)c1cccc(SC)c1	CO[CH]OC(=O)c1cccc(SC)c1 + [H]	97.9
carboxy	CSc1cccc(C(=O)OCC(=O)O)c1	CSc1cccc(C(=O)O[CH]C(=O)O)c1 + [H]	91.8
cyclopropyl	CSc1cccc(C(=O)OCC2CC2)c1	CSc1cccc(C(=O)O[CH]C2CC2)c1 + [H]	95.8
formyl	CSc1cccc(C(=O)OCC=O)c1	CSc1cccc(C(=O)O[CH]C=O)c1 + [H]	87.7
methoxycarbonyl	COC(=O)COC(=O)c1cccc(SC)c1	COC(=O)[CH]OC(=O)c1cccc(SC)c1 + [H]	92.1
bromo	CSc1cccc(C(=O)OCBr)c1	CSc1cccc(C(=O)O[CH]Br)c1 + [H]	98.6
amino	CSc1cccc(C(=O)OCN)c1	CSc1cccc(C(=O)O[CH]N)c1 + [H]	96.7
methyl	CCOC(=O)c1cccc(SC)c1	C[CH]OC(=O)c1cccc(SC)c1 + [H]	97.6
cyano	CSc1cccc(C(=O)OCC#N)c1	CSc1cccc(C(=O)O[CH]C#N)c1 + [H]	90.2
tert-butyl	CSc1cccc(C(=O)OCC(C)(C)C)c1	CSc1cccc(C(=O)O[CH]C(C)(C)C)c1 + [H]	98.5
mercapto	CSc1cccc(C(=O)OCS)c1	CSc1cccc(C(=O)O[CH]S)c1 + [H]	97.0
dimethylamino	CSc1cccc(C(=O)OCN(C)C)c1	CSc1cccc(C(=O)O[CH]N(C)C)c1 + [H]	95.9
ethynyl	C#CCOC(=O)c1cccc(SC)c1	C#C[CH]OC(=O)c1cccc(SC)c1 + [H]	87.3
chloro	CSc1cccc(C(=O)OCCl)c1	CSc1cccc(C(=O)O[CH]Cl)c1 + [H]	96.8
carbamoyl	CSc1cccc(C(=O)OCC(N)=O)c1	CSc1cccc(C(=O)O[CH]C(N)=O)c1 + [H]	92.4

Deprotonation enthalpy:

substituent	molecule	product	deprotonation enthalpy (kcal/mol)
carbamoyl	CC(=O)CC(=O)OCC(N)=O	CC(=O)CC(=O)O[CH-]C(N)=O	366.3
methylsulfonyl	CC(=O)CC(=O)OCS(C)(=O)=O	CC(=O)CC(=O)O[CH-]S(C)(=O)=O	357.4
nitro	CC(=O)CC(=O)OC[N+](=O)[O-]	CC(=O)CC(=O)O[CH-][N+](=O)[O-]	342.6
carboxy	CC(=O)CC(=O)OCC(=O)O	CC(=O)CC(=O)O[CH-]C(=O)O	357.1
formyl	CC(=O)CC(=O)OCC=O	CC(=O)CC(=O)O[CH-]C=O	350.0
methoxycarbonyl	COC(=O)COC(=O)CC(C)=O	COC(=O)[CH-]OC(=O)CC(C)=O	357.9
acetyl	CC(=O)COC(=O)CC(C)=O	CC(=O)[CH-]OC(=O)CC(C)=O	353.4
cyano	CC(=O)CC(=O)OCC#N	CC(=O)CC(=O)O[CH-]C#N	357.5

Hydrogenation of the C#C bond to C=C with [H][H]:

substituent	molecule	product	reaction enthalpy (kcal/mol)
benzyl	C(#CCC1CC1)CCc1ccccc1	C(=CCC1CC1)CCc1ccccc1	-38.3
hydroxy	OCC#CCC1CC1	OCC=CCC1CC1	-40.8
methyl	CCC#CCC1CC1	CCC=CCC1CC1	-38.5
mercapto	SCC#CCC1CC1	SCC=CCC1CC1	-40.9
H	CC#CCC1CC1	CC=CCC1CC1	-38.4
methylthio	CSCC#CCC1CC1	CSCC=CCC1CC1	-40.6
phenyl	C(#CCC1CC1)Cc1ccccc1	C(=CCC1CC1)Cc1ccccc1	-39.6
cyclopropyl	C(#CCC1CC1)CC1CC1	C(=CCC1CC1)CC1CC1	-38.5
bromo	BrCC#CCC1CC1	BrCC=CCC1CC1	-41.5
acetoxy	CC(=O)OCC#CCC1CC1	CC(=O)OCC=CCC1CC1	-41.1
acetyl	CC(=O)CC#CCC1CC1	CC(=O)CC=CCC1CC1	-39.1
ethyl	CCCC#CCC1CC1	CCCC=CCC1CC1	-37.9
fluoro	FCC#CCC1CC1	FCC=CCC1CC1	-41.7
trifluoromethyl	FC(F)(F)CC#CCC1CC1	FC(F)(F)CC=CCC1CC1	-40.6
tert-butyl	CC(C)(C)CC#CCC1CC1	CC(C)(C)CC=CCC1CC1	-37.1
dimethylamino	CN(C)CC#CCC1CC1	CN(C)CC=CCC1CC1	-39.1
cyano	N#CCC#CCC1CC1	N#CCC=CCC1CC1	-42.5
formyl	O=CCC#CCC1CC1	O=CCC=CCC1CC1	-39.5
amino	NCC#CCC1CC1	NCC=CCC1CC1	-39.4
carbamoyl	NC(=O)CC#CCC1CC1	NC(=O)CC=CCC1CC1	-38.4